Computed conformers (isolated molecules, atoms numbered as in the SMILES, hydrogens last, ±0.004 eV)

C/C(=C/C=O)C(N)=O

conformer,shape,relative energy (eV)
1,C2-C3-C4-O5 176°; C1-C2-C6-N7 122°; C2-C6-N7-H14 -174°,0.000
2,C2-C3-C4-O5 -177°; C1-C2-C6-N7 28°; C2-C6-N7-H14 10°,0.029

C=C[C@@H](COC)O/C=C\C1CCC1

conformer,shape,relative energy (eV)
1,C1-C2-C3-C4 -125°; C2-C3-C4-O5 -65°; C3-C4-O5-C6 179°; C2-C3-O7-C8 161°; C3-O7-C8-C9 162°,0.000
2,C1-C2-C3-C4 120°; C2-C3-C4-O5 51°; C3-C4-O5-C6 87°; C2-C3-O7-C8 69°; C3-O7-C8-C9 -176°,0.029
3,C1-C2-C3-C4 108°; C2-C3-C4-O5 -174°; C3-C4-O5-C6 -175°; C2-C3-O7-C8 155°; C3-O7-C8-C9 179°,0.029
4,C1-C2-C3-C4 111°; C2-C3-C4-O5 52°; C3-C4-O5-C6 173°; C2-C3-O7-C8 163°; C3-O7-C8-C9 145°,0.081
5,C1-C2-C3-C4 107°; C2-C3-C4-O5 -70°; C3-C4-O5-C6 179°; C2-C3-O7-C8 161°; C3-O7-C8-C9 156°,0.086

NCNCBr

conformer,shape,relative energy (eV)
1,H6-N1-C2-N3 65°; N1-C2-N3-C4 82°; C2-N3-C4-Br5 -69°,0.000
2,H6-N1-C2-N3 -77°; N1-C2-N3-C4 -65°; C2-N3-C4-Br5 -65°,0.007
3,H6-N1-C2-N3 74°; N1-C2-N3-C4 -176°; C2-N3-C4-Br5 -63°,0.014
4,H6-N1-C2-N3 -74°; N1-C2-N3-C4 96°; C2-N3-C4-Br5 -63°,0.014
5,H6-N1-C2-N3 -71°; N1-C2-N3-C4 -171°; C2-N3-C4-Br5 -64°,0.019

CC(=O)[C@@H](Cl)NC(=O)c1ccccc1

conformer,shape,relative energy (eV)
1,C1-C2-C4-Cl5 72°; C2-C4-N6-C7 155°; C4-N6-C7-O8 -2°; N6-C7-C9-C10 161°,0.000
2,C1-C2-C4-Cl5 0°; C2-C4-N6-C7 -51°; C4-N6-C7-O8 4°; N6-C7-C9-C10 156°,0.154
3,C1-C2-C4-Cl5 75°; C2-C4-N6-C7 135°; C4-N6-C7-O8 -161°; N6-C7-C9-C10 44°,0.186
4,C1-C2-C4-Cl5 74°; C2-C4-N6-C7 134°; C4-N6-C7-O8 -162°; N6-C7-C9-C10 42°,0.186
5,C1-C2-C4-Cl5 -86°; C2-C4-N6-C7 64°; C4-N6-C7-O8 -8°; N6-C7-C9-C10 20°,0.197

CS/C(=C\[C@@H]1CNCS1)Nc1nn(C(F)(F)F)nc1O

conformer,shape,relative energy (eV)
1,C1-S2-C3-C4 -119°; C3-C4-C5-C6 -157°; S2-C3-N10-C11 -164°; C3-N10-C11-N12 -137°; N12-N13-C14-F15 -76°,0.000
2,C1-S2-C3-C4 121°; C3-C4-C5-C6 -122°; S2-C3-N10-C11 168°; C3-N10-C11-N12 135°; N12-N13-C14-F15 46°,0.083
3,C1-S2-C3-C4 123°; C3-C4-C5-C6 -129°; S2-C3-N10-C11 165°; C3-N10-C11-N12 134°; N12-N13-C14-F15 -47°,0.089
4,C1-S2-C3-C4 104°; C3-C4-C5-C6 65°; S2-C3-N10-C11 176°; C3-N10-C11-N12 1°; N12-N13-C14-F15 50°,0.107
5,C1-S2-C3-C4 129°; C3-C4-C5-C6 -141°; S2-C3-N10-C11 167°; C3-N10-C11-N12 137°; N12-N13-C14-F15 -45°,0.117

O=C1C=CC[C@@H]([C@@H]2CO2)C1

conformer,shape,relative energy (eV)
1,C5-C6-C7-C8 142°,0.000
2,C5-C6-C7-C8 33°,0.028
3,C5-C6-C7-C8 21°,0.031
4,C5-C6-C7-C8 -95°,0.040
5,C5-C6-C7-C8 157°,0.075